Binding of pairs of molecules (calculated, gas phase, best geometry found, against the relaxed molecules far apart, from a machine-learned potential, ±0.004 eV)

pair: interaction energy (eV), closest contact
- COC(=O)CN with benzene (c1ccccc1): -0.157, H···H 2.53 Å
- CO[SiH2]C[SiH3] with benzonitrile (N#Cc1ccccc1): -0.256, H···N 2.64 Å
- C=CCC(C)=N with chloromethane (CCl): -0.171, N···H 2.44 Å

25
COC(=O)CN and c1ccccc1, interaction energy -0.157 eV
C -1.69 -0.57 2.62
O -0.94 -1.23 1.60
C -1.52 -1.23 0.39
O -2.59 -0.72 0.17
C -0.70 -1.98 -0.65
N 0.73 -2.03 -0.46
H -1.84 0.48 2.36
H -2.67 -1.04 2.73
H -1.11 -0.67 3.52
H -0.93 -1.52 -1.61
H -1.10 -2.99 -0.67
H 1.12 -1.09 -0.51
H 0.95 -2.39 0.46
C 0.96 1.14 -2.19
C 2.19 1.14 -1.54
C 2.25 1.42 -0.18
C 1.09 1.70 0.53
C -0.14 1.70 -0.12
C -0.21 1.41 -1.48
H 0.91 0.92 -3.25
H 3.09 0.92 -2.09
H 3.21 1.42 0.33
H 1.14 1.91 1.59
H -1.05 1.91 0.42
H -1.16 1.40 -1.98

20
C=CCC(C)=N and CCl, interaction energy -0.171 eV
C 3.05 -1.41 0.11
C 2.34 -0.45 0.72
C 0.85 -0.50 0.89
C 0.16 0.64 0.17
C 0.18 0.59 -1.33
N -0.42 1.62 0.75
H 2.57 -2.29 -0.28
H 4.12 -1.33 0.01
H 2.84 0.42 1.11
H 0.59 -0.44 1.95
H 0.47 -1.45 0.51
H -0.37 -0.29 -1.67
H 1.20 0.49 -1.69
H -0.27 1.48 -1.74
H -0.36 1.51 1.77
C -3.45 0.43 -0.28
Cl -2.79 -1.21 -0.01
H -2.66 1.14 -0.08
H -3.78 0.49 -1.31
H -4.28 0.57 0.40